## Proton affinities, calculated (gas phase, 298.15 K, ±2 kJ/mol)

### C#Cc1cc(C(N)=O)c(C(C)(C)C)o1

ion formed: atom, proton affinity (kJ/mol)
- C#Cc1cc(C(N)=[OH+])c(C(C)(C)C)o1: O, 894.4

### C=NCC(C)C

- C=[NH+]CC(C)C: N, 920.7

### CC(=O)NCC(N)(O)S

- CC(=O)NCC([NH3+])(O)S: N, 936.8
- CC(=[OH+])NCC(N)(O)S: O, 912.2

### NNC(=S)NF

- NNC(=[SH+])NF: S, 857.6
- [NH3+]NC(=S)NF: N, 828.7

### CC(=O)NCC(O)CCc1ccccc1

- CC(=[OH+])NCC(O)CCc1ccccc1: O, 937.6

### CN(C)C(C)(C)CCN

- C[NH+](C)C(C)(C)CCN: N, 1029.7

### CC(=O)CSCCO

- CC(=[OH+])CSCCO: O, 886.7
- CC(=O)C[SH+]CCO: S, 857.6

### CNC(CO)OC(=O)n1cc(C(C)=O)nc1C#N

- C[NH2+]C(CO)OC(=O)n1cc(C(C)=O)nc1C#N: N, 891.4
- CNC(CO)OC(=O)n1cc(C(C)=[OH+])nc1C#N: O, 849.0

### CSC(N)C(=O)OCCc1ccccc1

- CSC([NH3+])C(=O)OCCc1ccccc1: N, 934.1
- CSC(N)C(=[OH+])OCCc1ccccc1: O, 885.4
- C[SH+]C(N)C(=O)OCCc1ccccc1: S, 866.7